## Calculated conformers (gas phase, atoms numbered as in the SMILES, hydrogens last, machine-learned potential, ±0.4 kJ/mol)

### CC(=O)CC[C@H](C#N)CCO

| conformer | shape | ΔE (kJ/mol) |
| --- | --- | --- |
| 1 | C1-C2-C4-C5 178°; C2-C4-C5-C6 -72°; C4-C5-C6-C7 -75°; C5-C6-C9-C10 -65°; C6-C9-C10-O11 -53°; hydrogen bond O11-H···O3 2.05 Å | 0.0 |
| 2 | C1-C2-C4-C5 175°; C2-C4-C5-C6 -67°; C4-C5-C6-C7 -58°; C5-C6-C9-C10 175°; C6-C9-C10-O11 -83° | 8.1 |
| 3 | C1-C2-C4-C5 177°; C2-C4-C5-C6 -178°; C4-C5-C6-C7 60°; C5-C6-C9-C10 -172°; C6-C9-C10-O11 61° | 11.0 |
| 4 | C1-C2-C4-C5 -173°; C2-C4-C5-C6 69°; C4-C5-C6-C7 -168°; C5-C6-C9-C10 -173°; C6-C9-C10-O11 65° | 13.4 |
| 5 | C1-C2-C4-C5 175°; C2-C4-C5-C6 -68°; C4-C5-C6-C7 -61°; C5-C6-C9-C10 61°; C6-C9-C10-O11 177° | 13.6 |

### C[Si](C)(C)C(=O)C(=O)CO

| conformer | shape | ΔE (kJ/mol) |
| --- | --- | --- |
| 1 | C1-Si2-C5-O6 2°; Si2-C5-C7-O8 -2°; C5-C7-C9-O10 -180°; C7-C9-O10-H22 0°; hydrogen bond O10-H···O8 2.07 Å | 0.0 |
| 2 | C1-Si2-C5-O6 -12°; Si2-C5-C7-O8 15°; C5-C7-C9-O10 43°; C7-C9-O10-H22 -64°; hydrogen bond O10-H···O6 2.13 Å | 8.2 |

### C[Si](C)(C)[C@H]1CC[C@H]1Br

| conformer | shape | ΔE (kJ/mol) |
| --- | --- | --- |
| 1 | C1-Si2-C5-C6 -51° | 0.0 |
| 2 | C1-Si2-C5-C6 -38° | 7.7 |

### C[Si](C)(C)[C@H]1CC[C@@H]1Br

| conformer | shape | ΔE (kJ/mol) |
| --- | --- | --- |
| 1 | C1-Si2-C5-C6 65° | 0.0 |
| 2 | C1-Si2-C5-C6 70° | 4.0 |

### C=C/C=C(\Oc1ccccc1)C(=O)C1CC1

| conformer | shape | ΔE (kJ/mol) |
| --- | --- | --- |
| 1 | C1-C2-C3-C4 -179°; C3-C4-O5-C6 -120°; C4-O5-C6-C7 19°; C3-C4-C12-O13 18°; C4-C12-C14-C15 -142° | 0.0 |
| 2 | C1-C2-C3-C4 -178°; C3-C4-O5-C6 -122°; C4-O5-C6-C7 20°; C3-C4-C12-O13 20°; C4-C12-C14-C15 155° | 0.0 |
| 3 | C1-C2-C3-C4 179°; C3-C4-O5-C6 127°; C4-O5-C6-C7 -29°; C3-C4-C12-O13 163°; C4-C12-C14-C15 145° | 7.2 |

### N#CCNC(=O)CCc1ccccc1

| conformer | shape | ΔE (kJ/mol) |
| --- | --- | --- |
| 1 | C2-C3-N4-C5 -79°; C3-N4-C5-O6 -9°; N4-C5-C7-C8 -90°; C5-C7-C8-C9 65°; C7-C8-C9-C10 74° | 0.0 |
| 2 | C2-C3-N4-C5 167°; C3-N4-C5-O6 -12°; N4-C5-C7-C8 -102°; C5-C7-C8-C9 58°; C7-C8-C9-C10 -96° | 3.2 |
| 3 | C2-C3-N4-C5 -152°; C3-N4-C5-O6 10°; N4-C5-C7-C8 103°; C5-C7-C8-C9 -59°; C7-C8-C9-C10 -79° | 3.2 |
| 4 | C2-C3-N4-C5 -114°; C3-N4-C5-O6 2°; N4-C5-C7-C8 120°; C5-C7-C8-C9 -62°; C7-C8-C9-C10 -86° | 4.5 |